Reaction enthalpies from bond strengths (calculated, isolated molecules, 298.15 K, bond dissociation enthalpies in kJ/mol, ±2 kJ/mol):

CC(CCCO)ON=O + Cl -> CCl + O=NOCCCCO: ΔH 47.5 kJ/mol
  broken: C-C in CC(CCCO)ON=O 368.9, Cl-H in Cl 431.1
  formed: C-Cl in CCl 349.7, C-H in O=NOCCCCO 402.8

CC(=O)C=Cc1ccc(F)cc1 + OO -> CC(=O)C=C(O)c1ccc(F)cc1 + O: ΔH -330.9 kJ/mol
  broken: C-H in CC(=O)C=Cc1ccc(F)cc1 433.2, O-O in OO 209.5
  formed: C-O in CC(=O)C=C(O)c1ccc(F)cc1 477.2, H-O in O 496.4

C=CCC#CCC(C)(C)C + Cl -> CC(C)(C)CCl + C#CCC=C: ΔH 41.8 kJ/mol
  broken: C-C in C=CCC#CCC(C)(C)C 528.8, Cl-H in Cl 431.1
  formed: C-Cl in CC(C)(C)CCl 360.1, C-H in C#CCC=C 558.0

C=CC1CC(S)OC1=O + Cl -> C=CC1CC(S)(Cl)OC1=O + [H][H]: ΔH 67.2 kJ/mol
  broken: C-H in C=CC1CC(S)OC1=O 394.5, Cl-H in Cl 431.1
  formed: C-Cl in C=CC1CC(S)(Cl)OC1=O 323.0, H-H in [H][H] 435.4

CC(C)c1nc(F)c[nH]1 + N -> NF + CC(C)c1ncc[nH]1: ΔH 208.6 kJ/mol
  broken: F-C in CC(C)c1nc(F)c[nH]1 542.4, N-H in N 448.6
  formed: F-N in NF 291.8, C-H in CC(C)c1ncc[nH]1 490.6

C#Cc1c[nH]c(C#N)n1 + F -> C#Cc1c[nH]c(F)n1 + C#N: ΔH 62.4 kJ/mol
  broken: C-C in C#Cc1c[nH]c(C#N)n1 560.7, F-H in F 570.3
  formed: C-F in C#Cc1c[nH]c(F)n1 540.3, C-H in C#N 528.3